Conformers (computed, isolated molecules, atoms numbered as in the SMILES, hydrogens last, machine-learned potential, ±0.4 kJ/mol)

**COC(=O)[C@H](C(C)=O)c1ccccc1**

conformer	shape	energy above the lowest (kJ/mol)
1	C1-O2-C3-O4 -5°; O2-C3-C5-C6 -82°; C3-C5-C6-C7 170°; C3-C5-C9-C10 -119°	0.0
2	C1-O2-C3-O4 1°; O2-C3-C5-C6 -140°; C3-C5-C6-C7 -78°; C3-C5-C9-C10 33°	0.7
3	C1-O2-C3-O4 1°; O2-C3-C5-C6 -136°; C3-C5-C6-C7 -57°; C3-C5-C9-C10 -152°	1.8
4	C1-O2-C3-O4 3°; O2-C3-C5-C6 85°; C3-C5-C6-C7 165°; C3-C5-C9-C10 76°	2.8
5	C1-O2-C3-O4 1°; O2-C3-C5-C6 -40°; C3-C5-C6-C7 -62°; C3-C5-C9-C10 38°	6.4

**COC(=O)[C@H](CC#N)c1ccccc1**

conformer	shape	energy above the lowest (kJ/mol)
1	C1-O2-C3-O4 2°; O2-C3-C5-C6 -159°; C3-C5-C6-C7 175°; C3-C5-C9-C10 -131°	0.0
2	C1-O2-C3-O4 1°; O2-C3-C5-C6 -149°; C3-C5-C6-C7 66°; C3-C5-C9-C10 57°	0.2
3	C1-O2-C3-O4 0°; O2-C3-C5-C6 36°; C3-C5-C6-C7 57°; C3-C5-C9-C10 -113°	5.8
4	C1-O2-C3-O4 2°; O2-C3-C5-C6 -178°; C3-C5-C6-C7 -69°; C3-C5-C9-C10 46°	6.8
5	C1-O2-C3-O4 -2°; O2-C3-C5-C6 37°; C3-C5-C6-C7 172°; C3-C5-C9-C10 62°	7.3